A molecule relaxed and distorted: computed positions (Å); atoms in the order of the SMILES, hydrogens last

## COc1ccc(C[C@](O)(C#N)CF)cc1

Relaxed:
27
positions
C -2.598 0.969 -3.705
O -1.767 1.776 -2.892
C -1.293 1.219 -1.749
C -1.562 -0.085 -1.338
C -1.024 -0.554 -0.143
C -0.222 0.252 0.658
C 0.401 -0.276 1.921
C 1.758 -0.949 1.657
O 2.665 -0.083 1.016
C 1.555 -2.175 0.846
N 1.381 -3.123 0.208
C 2.452 -1.317 2.963
F 1.649 -2.167 3.692
C 0.033 1.560 0.231
C -0.492 2.043 -0.957
H -2.877 1.588 -4.551
H -2.064 0.086 -4.059
H -3.495 0.661 -3.166
H -2.181 -0.740 -1.931
H -1.234 -1.571 0.162
H 0.590 0.541 2.618
H -0.251 -0.997 2.410
H 2.222 0.294 0.249
H 3.399 -1.813 2.761
H 2.617 -0.406 3.535
H 0.640 2.213 0.845
H -0.303 3.054 -1.284

2891 meV higher:
27
positions
C -2.564 0.913 -3.729
O -1.734 1.797 -2.863
C -1.227 1.258 -1.775
C -1.546 -0.116 -1.292
C -1.001 -0.545 -0.141
C -0.171 0.312 0.693
C 0.396 -0.290 1.950
C 1.826 -0.905 1.634
O 2.633 -0.143 0.915
C 1.527 -2.142 0.786
N 1.369 -3.026 0.194
C 2.466 -1.334 3.003
F 1.674 -2.214 3.680
C 0.040 1.530 0.174
C -0.435 2.037 -0.896
H -2.936 1.601 -4.494
H -2.110 0.159 -4.096
H -3.518 0.678 -3.114
H -2.186 -0.766 -1.948
H -1.259 -1.543 0.258
H 0.604 0.556 2.639
H -0.203 -1.026 2.376
H 2.263 0.345 0.318
H 3.385 -1.846 2.793
H 2.629 -0.365 3.518
H 0.638 2.193 0.789
H -0.291 3.066 -1.327